Reaction thermochemistry, computed (isolated molecules, 298.15 K, ±3 kJ/mol):

reaction,type,heat of reaction (kJ/mol)
O=c1ccoc(C2CO2)c1 + chlorine (ClCl) -> O=c1ccoc(C2OC2Cl)c1 + hydrogen chloride (Cl),chlorination of a saturated carbon,-124
O=c1ccoc(C2CO2)c1 + nitric acid (O[N+](=O)[O-]) -> O=c1cc(C2CO2)occ1[N+](=O)[O-] + water (O),nitration of the aromatic ring with nitric acid,-87
CN(c1nccc(Cl)n1)C1CCCCCC1 + chlorine (ClCl) -> CN(c1nccc(Cl)n1)C1(Cl)CCCCCC1 + hydrogen chloride (Cl),chlorination of a saturated carbon,-103
CN(c1nccc(Cl)n1)C1CCCCCC1 + nitric acid (O[N+](=O)[O-]) -> CN(c1ncc([N+](=O)[O-])c(Cl)n1)C1CCCCCC1 + water (O),nitration of the aromatic ring with nitric acid,-98
O=C1CCC(F)CC1F + chlorine (ClCl) -> O=C1CCC(F)(Cl)CC1F + hydrogen chloride (Cl),chlorination of a saturated carbon,-130
O=C1CCC(F)CC1F + hydrogen cyanide (C#N) -> N#CC1(O)CCC(F)CC1F,addition of hydrogen cyanide to the carbonyl group,-68
Nc1cnccc1C1CC1 + chlorine (ClCl) -> Nc1cnccc1C1(Cl)CC1 + hydrogen chloride (Cl),chlorination of a saturated carbon,-122
Nc1cnccc1C1CC1 + nitric acid (O[N+](=O)[O-]) -> Nc1c(C2CC2)ccnc1[N+](=O)[O-] + water (O),nitration of the aromatic ring with nitric acid,-131
CCC=CC(=O)N=[N+]=[N-] + acetylene (C#C) -> CCC=CC(=O)n1ccnn1,addition of acetylene to the azide,-252
CCC=CC(=O)N=[N+]=[N-] + hydrogen bromide (Br) -> CCCC(Br)C(=O)N=[N+]=[N-],addition of hydrogen bromide to the C=C bond,-49
O=NC(CCl)c1ccc(F)cc1 + water (O) -> O=NC(CO)c1ccc(F)cc1 + hydrogen chloride (Cl),exchange of chlorine for hydroxyl,19
O=NC(CCl)c1ccc(F)cc1 + chlorine (ClCl) -> O=NC(CCl)c1ccc(F)c(Cl)c1 + hydrogen chloride (Cl),chlorination of the aromatic ring,-109
ClCN1C=CNC=C1 + water (O) -> OCN1C=CNC=C1 + hydrogen chloride (Cl),exchange of chlorine for hydroxyl,23
ClCN1C=CNC=C1 + hydrogen bromide (Br) -> ClCN1C=CNCC1Br,addition of hydrogen bromide to the C=C bond,-67
COc1ccc2ccc(C3CC3)nc2c1 + hydrogen ([H][H]) -> CCCc1ccc2ccc(OC)cc2n1,opening of the three-membered ring with hydrogen,-142
COc1ccc2ccc(C3CC3)nc2c1 + chlorine (ClCl) -> COc1cc(Cl)c2ccc(C3CC3)nc2c1 + hydrogen chloride (Cl),chlorination of the aromatic ring,-122